# Bonds broken and formed, calculated (isolated molecules, 298.15 K, bond dissociation enthalpies in kcal/mol, from a machine-learned potential, ±0.6 kcal/mol)

CC(C)(C)C1CCCCC1c1ccccc1 + ClCl → CC(C)(C)C1CCCCC1c1cccc(Cl)c1 + Cl: ΔH -29.9 kcal/mol
  broken: C-H in CC(C)(C)C1CCCCC1c1ccccc1 112.4, Cl-Cl in ClCl 57.8
  formed: C-Cl in CC(C)(C)C1CCCCC1c1cccc(Cl)c1 97.1, H-Cl in Cl 103.0

NCC1=CCCS1(=O)=O + F → O=S1(=O)CCC=C1F + CN: ΔH 23.3 kcal/mol
  broken: C-C in NCC1=CCCS1(=O)=O 102.3, F-H in F 136.3
  formed: C-F in O=S1(=O)CCC=C1F 122.6, C-H in CN 92.7